# Reaction thermochemistry (calculated, gas phase, 298.15 K, from a machine-learned potential, ±0.5 kcal/mol)

reaction	type	heat of reaction (kcal/mol)	ΔG (kcal/mol)	log10 K
CC(=O)NCNc1cccc(C)c1 + methane, C ⇌ ethane, CC + Cc1cccc(NCNC=O)c1	exchange of groups with methane	9.1	8.7	-6.4
C=CN(O)C(=O)O + hydrogen bromide, Br ⇌ O=C(O)N(O)CCBr	addition of hydrogen bromide to the C=C bond	-13.9	-2.9	2.1
C=CN(O)C(=O)O + hydrogen chloride, Cl ⇌ O=C(O)N(O)CCCl	addition of hydrogen chloride to the C=C bond	-11.8	-0.9	0.7